Reaction thermochemistry, calculated (gas phase, 298.15 K, from a machine-learned potential, ±3 kJ/mol):

reaction: type, ΔH (kJ/mol), ΔG (kJ/mol)
CCCN(C)C(=O)CC1CC1 + water (O) -> CCCNC + carboxymethylcyclopropane (O=C(O)CC1CC1): hydrolysis of the C(=O)-N bond, 24.0, 14.6
CCCN(C)C(=O)CC1CC1 + hydrogen ([H][H]) -> CCCCC(=O)N(C)CCC: opening of the three-membered ring with hydrogen, -153.5, -122.8
CCCN(C)C(=O)CC1CC1 + hydrogen ([H][H]) -> CCCN(C)C(=O)CC(C)C: opening of the three-membered ring with hydrogen, -161.6, -128.2
CCCN(C)C(=O)CC1CC1 + chlorine (ClCl) -> CN(CCCCl)C(=O)CC1CC1 + hydrogen chloride (Cl): chlorination of a saturated carbon, -123.8, -121.6